## Electron affinities of radicals, computed (isolated molecules, 298.15 K, from a machine-learned potential, ±0.03 eV)

radical: anion, electron affinity (eV)
[CH2]C(=O)c1ccsn1: [CH2-]C(=O)c1ccsn1, 2.121
[CH2]C(=O)c1cnc(CNc2ncc3n[nH]nc3n2)[nH]1: [CH2-]C(=O)c1cnc(CNc2ncc3n[nH]nc3n2)[nH]1, 2.247
[CH2]C(=O)c1ccsc1C(OC#N)c1nc[nH]n1: [CH2-]C(=O)c1ccsc1C(OC#N)c1nc[nH]n1, 2.500
[CH2]C(=O)c1cnc(C#CCCc2ncn[nH]2)c(C)c1: [CH2-]C(=O)c1cnc(C#CCCc2ncn[nH]2)c(C)c1, 2.563
[CH2]C(=O)c1cnc(CCO)c(SC2CCCCC2O)n1: [CH2-]C(=O)c1cnc(CCO)c(SC2CCCCC2O)n1, 2.568
CC(=O)c1cnc(CC[O])c(SC2CCCCC2O)n1: CC(=O)c1cnc(CC[O-])c(SC2CCCCC2O)n1, 2.714
CC(=O)c1cnc(CCO)c(SC2CCCCC2[O])n1: CC(=O)c1cnc(CCO)c(SC2CCCCC2[O-])n1, 2.727
[CH2]C(=O)c1ccsc1C(=O)NC1CC1: [CH2-]C(=O)c1ccsc1C(=O)NC1CC1, 2.827
CC(=O)c1ccsc1C(=O)[N]C1CC1: CC(=O)c1ccsc1C(=O)[N-]C1CC1, 3.088
CC(=O)c1cnc(C[N]c2ncc3n[nH]nc3n2)[nH]1: CC(=O)c1cnc(C[N-]c2ncc3n[nH]nc3n2)[nH]1, 3.329
CC(=O)C1=CN=C(CNc2ncc3n[nH]nc3n2)[N]1: CC(=O)c1cnc(CNc2ncc3n[nH]nc3n2)[n-]1, 3.567
CC(=O)c1cnc(C#CCCC2=NC=N[N]2)c(C)c1: CC(=O)c1cnc(C#CCCc2ncn[n-]2)c(C)c1, 3.735
CC(=O)c1cnc(CNc2ncc3c(n2)=N[N]N=3)[nH]1: CC(=O)c1cnc(CNc2ncc3n[n-]nc3n2)[nH]1, 4.128
CC(=O)c1ccsc1C(OC#N)C1=N[N]C=N1: CC(=O)c1ccsc1C(OC#N)c1nc[n-]n1, 4.208